Bonds broken and formed (calculated, isolated molecules, 298.15 K, bond dissociation enthalpies in kJ/mol, ±2 kJ/mol)

NC1CCN(C2CC2)C1 + ClCl (chlorine) → NCl + ClC1CCN(C2CC2)C1; broken N-C in NC1CCN(C2CC2)C1 355, Cl-Cl in ClCl (chlorine) 242; formed N-Cl in NCl 256, C-Cl in ClC1CCN(C2CC2)C1 347; ΔH 597 - 603 = -6 kJ/mol

FN1CCOC(C2CC2)C1 + N (ammonia) → NF + C1COC(C2CC2)CN1; broken F-N in FN1CCOC(C2CC2)C1 294, N-H in N (ammonia) 449; formed F-N in NF 292, N-H in C1COC(C2CC2)CN1 395; ΔH 743 - 687 = 56 kJ/mol